Geometry, computed (gas phase, Å, at the energy minimum)

44
C17H24N2O
N 3.116 -2.252 -0.531
H 0.188 -1.160 -3.675
H 2.836 1.413 2.048
C 1.639 2.840 1.017
H -2.890 -1.926 2.456
H -3.278 -0.349 -0.140
H -3.441 0.323 1.479
H 2.382 -0.437 -2.948
H -0.655 0.943 2.224
H 0.201 0.691 -2.271
H -1.371 -2.728 2.056
H -2.671 -2.636 0.865
C 0.383 0.239 -0.150
C -2.732 0.128 0.673
H 0.229 -3.154 -1.369
C 1.496 0.338 0.859
C 1.595 4.946 1.324
C -0.996 -0.070 2.429
C 0.860 3.394 0.047
C 2.034 1.474 1.324
H -2.370 1.095 0.319
H -1.534 -0.704 -1.814
H -0.932 -3.073 -2.674
C -2.163 -2.091 1.659
C -1.591 -0.748 1.193
H -1.760 -0.012 3.207
N 2.108 3.881 1.829
H 1.708 5.961 1.659
H 0.130 -1.799 0.471
H -2.060 -2.099 -0.921
C 1.684 -0.826 -2.204
H 1.697 1.209 -1.521
H -0.251 1.123 -0.024
C -0.517 -1.000 0.088
C 2.498 -1.596 -1.256
C -1.173 -1.533 -1.198
H -0.154 -0.636 2.829
O 0.823 4.747 0.235
C 0.715 -1.764 -2.933
C 0.981 0.388 -1.567
H 1.294 -2.511 -3.479
H 1.911 -0.593 1.223
C -0.293 -2.462 -2.035
H 0.323 3.025 -0.804

Structure: CC(C)(C)[C@H]1CCC[C@H](C#N)C[C@@H]1/C=C\c1cocn1

29
C11H15NO2
C -0.987 -1.099 1.634
H -1.263 0.852 4.401
H -0.407 -3.163 1.654
H -1.453 -1.978 -0.269
C -1.115 -1.026 0.141
C 1.075 -0.274 -2.709
C -1.222 0.027 2.422
H 0.816 -0.639 -3.700
C -0.683 -1.215 4.414
H 1.405 1.614 -1.747
C -0.443 -2.344 3.637
H -1.526 0.952 1.948
H -0.569 -1.261 5.488
H -1.861 -0.284 -0.148
O 0.234 1.819 -3.440
N 1.311 -0.423 -0.058
H 1.966 -0.777 -2.338
C 0.172 -0.662 -0.563
H 0.406 3.638 -2.464
H -0.140 -3.269 4.106
H 1.265 -0.524 0.951
H 1.286 3.514 -4.003
C 0.373 3.219 -3.474
H 2.252 1.400 -3.291
C 1.309 1.212 -2.760
C -0.594 -2.283 2.256
O -0.046 -0.616 -1.889
C -1.073 -0.029 3.803
H -0.489 3.619 -4.000

Structure: COCCOC(=N)Cc1ccccc1

27
C11H8ClN3O4
H 2.835 -3.872 0.473
N 0.187 0.384 -0.255
C -1.489 2.193 -0.316
H -3.081 3.625 -0.243
H -1.635 -0.884 1.125
C 3.318 -1.967 -0.605
C 3.459 -3.218 -0.104
C -2.751 2.639 0.050
O 1.155 2.086 -1.448
O 2.268 -1.138 -0.506
N 5.281 -2.624 -1.193
H 3.276 0.669 -0.720
H -0.831 2.821 -0.891
H 0.380 -0.548 0.074
C -1.928 0.111 0.811
O -3.689 -1.472 2.306
C -3.195 0.553 1.181
Cl -5.161 2.448 1.221
C -1.071 0.914 0.070
H -5.044 0.013 2.252
C -4.051 -0.365 1.974
C 2.431 0.129 -1.146
H 2.606 0.001 -2.213
O 4.675 -3.651 -0.457
N 4.471 -1.653 -1.266
C 1.184 0.973 -0.964
C -3.600 1.830 0.793

Structure: O=Cc1cc(NC(=O)COc2conn2)ccc1Cl

37
C14H16N2O4S
C 0.335 -3.135 -2.108
C -1.639 0.492 2.979
H -1.239 3.500 0.755
O -0.857 0.894 1.869
C -0.337 3.782 1.294
H 1.629 3.909 0.712
O 0.743 1.074 -0.065
H 2.073 -4.849 -0.841
C -1.490 -1.570 -2.214
H 3.714 -4.275 -0.225
H 0.799 -4.047 -2.455
C 0.179 1.757 2.238
C -0.822 -0.747 -1.316
O 1.770 -0.556 1.093
H 2.139 1.826 1.236
H -1.024 -0.057 3.698
C -0.900 -2.769 -2.615
H -1.272 0.172 -0.970
C 0.430 -1.114 -0.818
N 0.830 3.319 0.538
S -3.077 -1.121 -2.847
C 1.064 -0.205 0.178
C 1.092 1.981 0.986
H -1.403 -3.399 -3.336
H 0.742 1.341 3.077
N -0.332 3.076 2.575
C 2.340 -2.752 -0.686
O -3.473 1.120 -4.162
C 1.023 -2.331 -1.190
H -2.090 1.355 3.469
C -2.663 0.428 -3.613
H -1.593 0.676 -3.524
C 2.728 -4.027 -0.589
H -0.323 4.859 1.426
H -2.414 -0.163 2.594
H 0.304 3.530 3.218
H 3.012 -1.973 -0.361

Structure: C=Cc1ccc(SC=O)cc1C(=O)O[C@H]1NCN[C@H]1OC

37
C14H16N2O4S
C 1.322 4.535 1.270
C 3.401 -3.505 0.877
H 3.912 -4.035 1.674
O 2.204 -2.989 1.431
C -1.837 2.153 -1.996
N 0.878 -3.201 -0.499
O -0.376 -0.686 0.514
C -0.288 -3.807 0.136
C -0.840 3.881 -0.652
C -4.082 0.731 -2.520
H 0.428 -1.470 2.261
C 0.220 0.502 0.699
C 0.205 -1.796 1.251
H 1.896 4.845 2.130
H -1.068 -3.964 -0.606
H 4.037 -2.691 0.518
H 1.378 5.155 0.386
C -0.213 2.937 0.172
C 1.432 -2.298 0.491
H 2.008 -1.504 0.009
H -0.723 4.930 -0.421
H 0.637 2.786 2.183
H -0.801 -3.325 2.091
N -0.727 -2.873 1.195
O -4.973 0.170 -3.091
H -3.939 0.720 -1.427
H 3.188 -4.185 0.053
H -2.127 4.255 -2.326
C 0.608 3.406 1.301
S -2.839 1.677 -3.370
H -0.023 -4.767 0.577
H 0.602 -2.675 -1.316
C -0.434 1.576 -0.106
C -1.232 1.198 -1.189
C -1.639 3.506 -1.719
H -1.365 0.148 -1.402
O 1.174 0.661 1.423

Structure: C=Cc1ccc(SC=O)cc1C(=O)O[C@H]1NCN[C@@H]1OC